Geometry, calculated (gas phase, Å, at the energy minimum)

O=C(O)C[C@@H]1CC[C@@H](CCl)C1, C8H13ClO2

24
O=C(O)C[C@@H]1CC[C@@H](CCl)C1 C8H13ClO2
O 1.21 -1.77 2.31
C 0.35 -1.07 2.75
O -0.22 -1.29 3.96
C -0.24 0.14 2.08
C 0.30 0.36 0.68
C -0.20 1.65 0.03
C 0.05 1.41 -1.45
C -0.43 -0.02 -1.66
C 0.19 -0.74 -2.83
Cl -0.20 0.07 -4.38
C -0.10 -0.75 -0.33
H 0.22 -2.07 4.32
H -1.32 0.03 2.08
H -0.02 1.00 2.72
H 1.39 0.40 0.73
H -1.28 1.77 0.21
H 0.30 2.54 0.43
H 1.13 1.47 -1.65
H -0.45 2.12 -2.11
H -1.51 -0.01 -1.80
H 1.28 -0.74 -2.75
H -0.16 -1.76 -2.92
H 0.71 -1.47 -0.44
H -0.97 -1.30 0.03

Rotational constants (GHz): 2.616, 0.356, 0.328

O=C(O)C[C@@H]1CC[C@H](CCl)C1, C8H13ClO2

24
O=C(O)C[C@@H]1CC[C@H](CCl)C1 C8H13ClO2
O -1.64 1.15 -2.57
C -1.85 1.75 -1.55
O -2.36 3.00 -1.55
C -1.61 1.25 -0.15
C -0.84 -0.05 -0.11
C -0.68 -0.61 1.30
C 0.40 -1.69 1.15
C 1.30 -1.19 -0.01
C 2.74 -0.96 0.40
Cl 2.89 0.23 1.74
C 0.61 0.06 -0.58
H -2.50 3.24 -2.47
H -1.09 2.03 0.41
H -2.60 1.14 0.32
H -1.36 -0.79 -0.73
H -1.61 -1.00 1.72
H -0.32 0.18 1.96
H -0.06 -2.64 0.87
H 0.96 -1.85 2.07
H 1.35 -1.96 -0.78
H 3.21 -1.87 0.76
H 3.33 -0.56 -0.42
H 1.05 0.96 -0.13
H 0.70 0.14 -1.66

Rotational constants (GHz): 1.801, 0.438, 0.420

COCC(=S)C1CCC1, C7H12OS

21
COCC(=S)C1CCC1 C7H12OS
C -1.02 -2.56 -1.67
O -0.74 -1.68 -0.60
C -1.56 -0.54 -0.65
C -1.19 0.42 0.45
S -2.31 1.44 1.05
C 0.24 0.41 0.86
C 0.82 1.48 1.79
C 2.10 1.47 0.92
C 1.28 0.84 -0.22
H -0.37 -3.42 -1.56
H -0.84 -2.08 -2.63
H -2.07 -2.89 -1.64
H -2.62 -0.80 -0.58
H -1.41 -0.01 -1.61
H 0.49 -0.59 1.19
H 0.28 2.42 1.69
H 0.91 1.23 2.85
H 2.59 2.42 0.73
H 2.84 0.76 1.31
H 0.86 1.62 -0.87
H 1.72 0.06 -0.82

Rotational constants (GHz): 1.623, 1.049, 0.685

CC/N=C\C(C)C, C6H13N

20
CC/N=C\C(C)C C6H13N
C 2.21 -1.35 -0.72
C 1.54 -0.13 -1.33
N 0.15 -0.44 -1.67
C -0.76 -0.20 -0.83
C -0.68 0.39 0.56
C -1.19 1.83 0.52
C -1.50 -0.46 1.52
H 2.10 -2.21 -1.38
H 3.27 -1.17 -0.55
H 1.75 -1.60 0.24
H 1.63 0.73 -0.66
H 2.04 0.13 -2.26
H -1.78 -0.46 -1.14
H 0.36 0.40 0.90
H -2.22 1.86 0.14
H -0.58 2.45 -0.13
H -1.20 2.26 1.52
H -1.13 -1.48 1.57
H -1.47 -0.03 2.52
H -2.54 -0.49 1.20

Rotational constants (GHz): 4.244, 1.499, 1.377